Calculated enthalpies of isomers (gas phase, 298.15 K, ±0.3 kcal/mol)

**C12H13NO3**

isomer	enthalpy above the lowest of these (kcal/mol)
C=C(CO/C=C\c1ccc(N)cc1)C(=O)O	0.0
C=C(CO/C=C/c1ccc(N)cc1)C(=O)O	0.5

**C18H25N2OP**

isomer	enthalpy above the lowest of these (kcal/mol)
COc1ccc2cc([C@H](N)CC[C@@H]3C[C@H]3P(C)C)ncc2c1	2.1
COc1ccc2cc([C@H](N)CC[C@H]3C[C@H]3P(C)C)ncc2c1	1.6
COc1ccc2cc([C@H](N)CC[C@@H]3C[C@@H]3P(C)C)ncc2c1	3.2
COc1ccc2cc([C@H](N)CC[C@H]3C[C@@H]3P(C)C)ncc2c1	0.0

**C15H22O2S2**

isomer	enthalpy above the lowest of these (kcal/mol)
CS[C@]1(S)Cc2c(C)ccc(C(C)(C)C)c2O[C@@H]1O	1.4
CS[C@]1(S)Cc2c(C)ccc(C(C)(C)C)c2O[C@H]1O	0.0

**C9H14O2**

isomer	enthalpy above the lowest of these (kcal/mol)
CC[C@H]1CCC(=O)[C@@H](C=O)C1	0.0
CC[C@H]1CCC(=O)[C@H](C=O)C1	0.1